**Calculated geometry and vibrations (isolated molecules, Å, at the energy minimum)**

CSC(=O)CCC=O, C5H8O2S

16
CSC(=O)CCC=O
H 1.45 -1.79 0.62
H 0.02 3.09 1.29
H 0.08 -0.54 -1.82
C -0.48 -2.44 0.07
H -1.31 3.85 0.38
H 1.71 -0.15 -1.30
H 1.36 -2.57 -0.94
C 0.86 -1.85 -0.29
C 0.22 0.54 0.02
C 0.74 -0.50 -0.95
S -0.50 1.95 -0.76
O 0.32 0.44 1.22
H -0.45 -3.39 0.63
O -1.53 -1.93 -0.22
H -1.60 2.37 1.33
C -0.88 2.91 0.72

Harmonic vibrations (cm^-1): 33, 63, 108, 115, 132, 192, 251, 301, 344, 494, 521, 656, 672, 744, 811, 881, 952, 973, 983, 1018, 1045, 1107, 1214, 1253, 1355, 1372, 1398, 1417, 1445, 1459, 1468, 1480, 1739, 1782, 2943, 3045, 3060, 3066, 3092, 3114, 3168, 3168
Zero-point energy: 77.8 kcal/mol
Entropy at 298.15 K (vibrations below 60 cm^-1 counted as 60): 408.7 J/(mol K)
Rotational constants (GHz): 3.419, 0.965, 0.946

C[Si](C)(C)C(=O)CCC(=O)C(=O)O, C8H14O4Si

27
C[Si](C)(C)C(=O)CCC(=O)C(=O)O
C 0.16 1.48 -0.31
C -0.06 0.10 0.26
H -3.96 0.52 -1.93
H -0.04 -2.56 1.93
H 1.66 -2.98 2.14
H -1.46 2.47 0.73
C 1.36 -2.22 -1.05
H 3.20 0.35 -0.23
O -2.04 1.06 -2.13
H 0.40 -2.73 -1.15
H -0.97 3.26 -0.76
C 2.99 -0.25 0.65
H 0.52 1.36 -1.34
H 1.52 -1.62 -1.94
C 0.97 -2.15 2.01
H 3.81 -0.95 0.79
Si 1.37 -1.17 0.49
H 2.98 0.42 1.52
H 0.96 1.98 0.24
H 1.01 -1.53 2.90
O -1.20 -0.26 0.53
O -3.91 2.13 0.57
C -3.61 1.56 -0.43
C -1.12 2.29 -0.28
C -2.20 1.58 -1.04
H 2.14 -2.98 -1.00
O -4.47 0.84 -1.16

Harmonic vibrations (cm^-1): 8, 22, 39, 79, 98, 120, 131, 140, 160, 170, 184, 186, 203, 212, 266, 267, 339, 384, 402, 437, 471, 547, 627, 641, 683, 701, 707, 708, 718, 757, 761, 771, 789, 866, 868, 872, 934, 973, 999, 1051, 1109, 1181, 1225, 1246, 1291, 1292, 1298, 1361, 1376, 1428, 1444, 1456, 1460, 1460, 1467, 1471, 1475, 1477, 1681, 1757, 1844, 3028, 3030, 3034, 3035, 3061, 3084, 3111, 3112, 3113, 3118, 3120, 3126, 3139, 3664
Zero-point energy: 132.8 kcal/mol
Entropy at 298.15 K (vibrations below 60 cm^-1 counted as 60): 545.1 J/(mol K)
Rotational constants (GHz): 1.354, 0.336, 0.330

C[Si](C)(C)C(=O)CCC(=O)C(F)F, C8H14F2O2Si

27
C[Si](C)(C)C(=O)CCC(=O)C(F)F
F 0.24 0.99 -4.99
H 1.31 -0.98 3.87
F 1.94 -0.07 -4.12
H -1.00 1.98 1.74
H 2.31 -0.65 2.45
C 0.24 -0.49 0.03
O 0.49 1.92 -1.91
H -2.52 -0.68 1.84
C 1.38 -1.10 2.78
H -1.66 -2.21 2.07
H 1.75 1.92 -4.07
C 0.41 0.97 -2.65
H -1.43 0.62 -0.68
H 0.75 2.02 1.98
C -0.43 -0.25 -2.39
H -1.27 -0.23 -3.09
C -0.90 -0.29 -0.95
H -0.33 1.69 3.34
Si -0.06 -0.31 1.92
C -0.17 1.52 2.28
H 1.43 -2.17 2.57
C 1.15 1.02 -3.98
H -1.61 -1.11 -0.80
C -1.68 -1.15 2.35
O 1.36 -0.75 -0.38
H 0.17 -1.13 -2.63
H -1.87 -1.09 3.42

Harmonic vibrations (cm^-1): 3, 11, 28, 38, 91, 96, 120, 129, 150, 164, 168, 192, 202, 208, 215, 258, 276, 356, 402, 419, 462, 558, 587, 633, 676, 681, 704, 710, 726, 746, 772, 778, 865, 866, 871, 927, 968, 1004, 1075, 1104, 1143, 1182, 1221, 1256, 1290, 1292, 1298, 1367, 1374, 1381, 1415, 1442, 1452, 1455, 1457, 1459, 1466, 1471, 1476, 1695, 1792, 3028, 3030, 3036, 3037, 3056, 3080, 3111, 3112, 3112, 3114, 3119, 3121, 3127, 3131
Zero-point energy: 131.3 kcal/mol
Entropy at 298.15 K (vibrations below 60 cm^-1 counted as 60): 557.4 J/(mol K)
Rotational constants (GHz): 1.513, 0.295, 0.289

C[Si](C)(C)C(=O)CCC(=O)Cc1ccccc1, C14H20O2Si

37
C[Si](C)(C)C(=O)CCC(=O)Cc1ccccc1
C 0.90 2.02 0.05
Si -2.15 -0.49 -0.02
H -2.95 -2.83 0.24
C 2.13 1.21 -2.30
H -2.34 -0.45 -2.48
C 2.42 0.58 1.45
C 0.49 2.55 -1.17
H 2.61 0.89 -3.21
H 0.78 2.55 -3.29
C -1.54 -0.67 -1.77
C 2.68 -0.92 1.43
O -0.62 -0.08 2.22
C -3.38 -1.84 0.39
C 1.94 1.09 0.11
H -1.19 -1.68 -1.97
C 0.37 -1.79 0.88
H -0.16 -2.75 0.89
H -0.72 0.02 -1.97
H 3.36 -0.03 -1.04
C -0.67 -0.73 1.19
H 1.69 0.83 2.22
H -3.11 1.29 1.37
H -3.71 -1.76 1.42
H -0.31 3.28 -1.19
H 0.69 -1.66 -0.16
C 2.55 0.69 -1.08
H 3.37 1.06 1.70
C 1.56 -1.84 1.84
H -2.17 1.98 0.05
H 1.97 -2.85 1.88
H -4.26 -1.76 -0.25
C 1.10 2.15 -2.35
H 0.41 2.33 0.97
C -2.88 1.19 0.32
H 1.20 -1.56 2.83
H -3.79 1.34 -0.26
O 3.75 -1.35 1.07

Harmonic vibrations (cm^-1): 28, 47, 51, 54, 76, 101, 109, 117, 126, 134, 165, 170, 183, 195, 198, 211, 228, 260, 296, 315, 394, 406, 414, 455, 468, 530, 535, 626, 630, 682, 683, 704, 707, 711, 715, 741, 755, 772, 808, 829, 862, 867, 868, 872, 902, 927, 963, 989, 996, 999, 1009, 1018, 1052, 1068, 1103, 1150, 1173, 1185, 1204, 1216, 1231, 1276, 1286, 1289, 1296, 1305, 1344, 1354, 1365, 1378, 1450, 1456, 1460, 1461, 1467, 1469, 1471, 1477, 1478, 1489, 1532, 1629, 1649, 1692, 1756, 3017, 3025, 3028, 3035, 3051, 3057, 3065, 3107, 3110, 3114, 3116, 3119, 3122, 3128, 3128, 3172, 3180, 3187, 3194, 3205
Zero-point energy: 192.0 kcal/mol
Entropy at 298.15 K (vibrations below 60 cm^-1 counted as 60): 605.2 J/(mol K)
Rotational constants (GHz): 0.534, 0.372, 0.272

C[Si](C)(C)C(=O)CCC(=O)OC(F)(F)F, C8H13F3O3Si

28
C[Si](C)(C)C(=O)CCC(=O)OC(F)(F)F
H 2.56 0.90 -0.36
H 2.51 2.57 -0.93
H -1.05 3.15 -0.69
H -0.92 0.96 1.15
H 0.10 0.54 -3.86
C -1.38 0.20 0.51
C -0.45 -0.08 -0.67
H -2.09 -1.84 0.66
Si 0.45 1.37 -1.56
C 0.34 -3.52 3.06
F 1.41 -3.67 2.29
O -0.25 -1.23 -1.01
H 1.59 1.48 -3.74
C -0.71 2.83 -1.67
O -0.67 -2.87 2.42
C -0.44 -1.59 1.96
H -1.59 2.59 -2.27
H -2.41 -0.87 2.09
H -2.30 0.64 0.11
F -0.11 -4.71 3.40
H 1.61 2.10 0.51
O 0.59 -1.01 2.10
F 0.71 -2.89 4.17
C 1.92 1.77 -0.48
C 0.96 0.75 -3.23
H 1.53 -0.18 -3.13
H -0.21 3.68 -2.14
C -1.68 -1.06 1.30

Harmonic vibrations (cm^-1): 10, 12, 23, 52, 86, 100, 114, 120, 129, 149, 154, 163, 184, 195, 206, 250, 277, 288, 370, 385, 417, 431, 470, 544, 557, 629, 638, 658, 682, 704, 710, 719, 722, 763, 772, 860, 865, 870, 872, 908, 952, 988, 1006, 1084, 1152, 1199, 1238, 1256, 1266, 1291, 1292, 1292, 1298, 1369, 1407, 1446, 1455, 1457, 1458, 1459, 1466, 1470, 1476, 1694, 1856, 3028, 3030, 3035, 3040, 3069, 3084, 3110, 3113, 3113, 3118, 3120, 3127, 3130
Zero-point energy: 129.4 kcal/mol
Entropy at 298.15 K (vibrations below 60 cm^-1 counted as 60): 582.6 J/(mol K)
Rotational constants (GHz): 1.217, 0.217, 0.213

Cc1ccc(C(=O)CCC(=O)[C@H]2CO2)cc1, C13H14O3

30
Cc1ccc(C(=O)CCC(=O)[C@H]2CO2)cc1
C 0.67 -0.71 -0.41
O -2.31 4.44 1.43
H -0.86 -1.57 -1.66
H -3.09 3.17 2.96
C 2.92 -4.26 -1.36
C 1.95 -0.89 0.10
C -2.03 2.08 -0.18
H -0.99 4.54 3.09
H 2.37 -0.12 0.75
C -2.43 1.96 1.27
O 0.40 1.34 0.73
H -2.94 2.32 -0.74
C -0.07 0.53 -0.05
H -0.33 3.67 1.61
H 2.65 -4.65 -2.33
O -2.78 0.90 1.76
H -1.30 0.81 -1.77
H 3.68 -2.15 0.19
H 2.72 -5.03 -0.62
H -2.08 -0.06 -0.46
C 0.86 -2.82 -1.55
C -1.19 3.98 2.19
H 3.99 -4.06 -1.35
H -1.36 2.92 -0.32
C 0.13 -1.68 -1.25
H 0.43 -3.58 -2.20
C 2.14 -3.01 -1.04
C 2.68 -2.03 -0.21
C -1.42 0.78 -0.69
C -2.42 3.19 2.11

Harmonic vibrations (cm^-1): 26, 27, 35, 44, 77, 99, 104, 127, 206, 243, 254, 276, 305, 351, 365, 411, 459, 471, 489, 538, 565, 607, 633, 646, 720, 732, 762, 818, 831, 859, 878, 896, 928, 968, 977, 987, 1000, 1006, 1020, 1039, 1064, 1080, 1094, 1132, 1159, 1171, 1192, 1200, 1217, 1241, 1248, 1260, 1276, 1329, 1338, 1385, 1395, 1417, 1418, 1439, 1451, 1460, 1497, 1500, 1532, 1551, 1619, 1659, 1732, 1768, 3041, 3050, 3058, 3098, 3109, 3122, 3130, 3132, 3170, 3177, 3178, 3203, 3208, 3226
Zero-point energy: 152.3 kcal/mol
Entropy at 298.15 K (vibrations below 60 cm^-1 counted as 60): 526.7 J/(mol K)
Rotational constants (GHz): 1.701, 0.214, 0.203